## Reaction enthalpies from bond strengths (computed, isolated molecules, 298.15 K, bond dissociation enthalpies in kcal/mol, machine-learned potential, ±0.5 kcal/mol)

CC(=O)CC=O + chlorine (ClCl) -> CC(=O)CC(=O)Cl + hydrogen chloride (Cl); broken C-H in CC(=O)CC=O 89.0, Cl-Cl in chlorine (ClCl) 57.8; formed C-Cl in CC(=O)CC(=O)Cl 83.0, H-Cl in hydrogen chloride (Cl) 103.0; ΔH 146.8 - 186.0 = -39.2 kcal/mol